## Calculated deprotonation enthalpies of CC(=O)OCN=CCCl (isolated molecules, 298.15 K, ±0.02 eV)

| ion formed | atom | deprotonation enthalpy (eV) |
| --- | --- | --- |
| [CH2-]C(=O)OCN=CCCl | C | 15.683 |